Heats of reaction, calculated (gas phase, 298.15 K, machine-learned potential, ±0.6 kcal/mol)

reaction	type	reaction enthalpy (kcal/mol)
CC(C)c1cscc1N + ClCl → CC(C)c1csc(Cl)c1N + Cl	chlorination of the aromatic ring	-27.3
CC(C)c1cscc1N + ClCl → CC(C)(Cl)c1cscc1N + Cl	chlorination of a saturated carbon	-33.3
CC(C)c1cscc1N + C → CC + CCc1cscc1N	exchange of groups with methane	4.0
CC(C)c1cscc1N + ClCl → CC(C)c1c(N)csc1Cl + Cl	chlorination of the aromatic ring	-25.0